## Bonds broken and formed (computed, gas phase, 298.15 K, bond dissociation enthalpies in kcal/mol, ±0.6 kcal/mol)

Fc1ccc(C2C3C(Cl)C23)cc1 + methane, C -> Cc1ccc(F)cc1 + ClC1C2CC12
Broken: C-C in Fc1ccc(C2C3C(Cl)C23)cc1 107.7, C-H in methane, C 104.7
Formed: C-C in Cc1ccc(F)cc1 103.8, C-H in ClC1C2CC12 102.8
ΔH = 212.4 - 206.6 = 5.8 kcal/mol